## Calculated heats of reaction (isolated molecules, 298.15 K, machine-learned potential, ±0.02 eV)

reaction	ΔH (eV)	Gibbs energy of reaction (eV)
isopropenyloxirane, C=C(C)C1CO1 + 1,3-butadiene, C=CC=C → CC1(C2CO2)CC=CCC1	-1.692	-1.018
isopropenyloxirane, C=C(C)C1CO1 + water, O → CC(CO)C1CO1	-0.349	0.147
isopropenyloxirane, C=C(C)C1CO1 + bromine, BrBr → CC(Br)(CBr)C1CO1	-1.216	-0.706
isopropenyloxirane, C=C(C)C1CO1 + chlorine, ClCl → C=C(CCl)C1CO1 + hydrogen chloride, Cl	-1.191	-1.160